Electron affinities of radicals, computed (isolated molecules, 298.15 K, ±0.5 kcal/mol):

radical             anion                electron affinity (kcal/mol)
[C]#Cc1nc(CN)cs1    [C-]#Cc1nc(CN)cs1    83.5
C#Cc1nc(C[NH])cs1   C#Cc1nc(C[NH-])cs1   24.3
C[C](C#N)CCC(=O)O   C[C-](C#N)CCC(=O)O   32.2
CC(C#N)C[CH]C(=O)O  CC(C#N)C[CH-]C(=O)O  49.9
CC(C#N)CCC([O])=O   CC(C#N)CCC(=O)[O-]   87.7
CC#CCC(Cl)C[O]      CC#CCC(Cl)C[O-]      56.3
[C]#CCC[N+]#[C-]    [C-]#CCC[N+]#[C-]    77.8